Calculated bond lengths and angles (isolated molecules, atoms numbered as in the SMILES, hydrogens last)

CN(C)COC(=O)C(N)N

bond     length (Å)
C1-N2    1.451
N2-C3    1.453
N2-C4    1.411
C4-O5    1.472
O5-C6    1.337
C6=O7    1.207
C6-C8    1.522
C8-N9    1.437
C8-N10   1.466
C1-H11   1.089
C1-H12   1.097
C1-H13   1.088
C3-H14   1.087
C3-H15   1.089
C3-H16   1.098
C4-H17   1.086
C4-H18   1.085
C8-H19   1.088
N9-H20   1.011
N9-H21   1.012
N10-H22  1.013
N10-H23  1.014

angle      value (degrees)
C1-N2-C3   112.1
C1-N2-C4   113.9
C3-N2-C4   114.4
N2-C4-O5   113.6
C4-O5-C6   116.9
O5-C6-O7   125.1
O5-C6-C8   111.3
O7-C6-C8   123.4
C6-C8-N9   107.8
C6-C8-N10  110.1
N9-C8-N10  113.1

CN(C)COC(=O)[C@@H](N)c1ccccc1

bond     length (Å)
C1-N2    1.455
N2-C3    1.453
N2-C4    1.409
C4-O5    1.476
O5-C6    1.337
C6=O7    1.206
C6-C8    1.529
C8-N9    1.451
C8-C10   1.519
C10:C11  1.394
C11:C12  1.390
C12:C13  1.391
C13:C14  1.390
C14:C15  1.391
C15:C10  1.392
C1-H16   1.089
C1-H17   1.098
C1-H18   1.087
C3-H19   1.089
C3-H20   1.096
C3-H21   1.089
C4-H22   1.085
C4-H23   1.086
C8-H24   1.089
N9-H25   1.014
N9-H26   1.011
C11-H27  1.082
C12-H28  1.081
C13-H29  1.081
C14-H30  1.081
C15-H31  1.080

angle        value (degrees)
C1-N2-C3     111.8
C1-N2-C4     114.0
C3-N2-C4     113.9
N2-C4-O5     113.2
C4-O5-C6     116.8
O5-C6-O7     125.2
O5-C6-C8     111.6
O7-C6-C8     123.2
C6-C8-N9     112.0
C6-C8-C10    106.7
N9-C8-C10    112.5
C8-C10-C11   120.0
C8-C10-C15   120.7
C11-C10-C15  119.2

COC(=O)[C@@H](N)C(=O)OCC(C)=O

bond     length (Å)
C1-O2    1.435
O2-C3    1.329
C3=O4    1.203
C3-C5    1.527
C5-N6    1.441
C5-C7    1.525
C7=O8    1.201
C7-O9    1.344
O9-C10   1.415
C10-C11  1.522
C11-C12  1.502
C11=O13  1.207
C1-H14   1.086
C1-H15   1.083
C1-H16   1.087
C5-H17   1.091
N6-H18   1.011
N6-H19   1.013
C10-H20  1.089
C10-H21  1.090
C12-H22  1.091
C12-H23  1.085
C12-H24  1.090

angle        value (degrees)
C1-O2-C3     114.2
O2-C3-O4     125.0
O2-C3-C5     111.8
O4-C3-C5     123.2
C3-C5-N6     109.5
C3-C5-C7     107.0
N6-C5-C7     113.2
C5-C7-O8     124.6
C5-C7-O9     111.4
O8-C7-O9     124.0
C7-O9-C10    113.9
O9-C10-C11   110.9
C10-C11-C12  115.4
C10-C11-O13  121.1

COC(=O)[C@@H](N)C(=O)OCC1CC1

bond     length (Å)
C1-O2    1.434
O2-C3    1.336
C3=O4    1.202
C3-C5    1.531
C5-N6    1.444
C5-C7    1.518
C7=O8    1.205
C7-O9    1.331
O9-C10   1.447
C10-C11  1.493
C11-C12  1.502
C12-C13  1.502
C13-C11  1.504
C1-H14   1.084
C1-H15   1.087
C1-H16   1.087
C5-H17   1.091
N6-H18   1.012
N6-H19   1.013
C10-H20  1.087
C10-H21  1.088
C11-H22  1.081
C12-H23  1.079
C12-H24  1.079
C13-H25  1.079
C13-H26  1.080

angle        value (degrees)
C1-O2-C3     114.7
O2-C3-O4     124.5
O2-C3-C5     111.7
O4-C3-C5     123.8
C3-C5-N6     113.2
C3-C5-C7     108.9
N6-C5-C7     109.0
C5-C7-O8     122.4
C5-C7-O9     111.9
O8-C7-O9     125.7
C7-O9-C10    116.2
O9-C10-C11   110.5
C10-C11-C12  119.2
C10-C11-C13  118.1

COC(=O)[C@@H](N)C(=O)OCCO

bond     length (Å)
C1-O2    1.435
O2-C3    1.331
C3=O4    1.204
C3-C5    1.518
C5-N6    1.443
C5-C7    1.530
C7=O8    1.207
C7-O9    1.328
O9-C10   1.450
C10-C11  1.519
C11-O12  1.407
C1-H13   1.083
C1-H14   1.087
C1-H15   1.086
C5-H16   1.091
N6-H17   1.013
N6-H18   1.012
C10-H19  1.089
C10-H20  1.086
C11-H21  1.096
C11-H22  1.089
O12-H23  0.964

angle        value (degrees)
C1-O2-C3     114.3
O2-C3-O4     124.8
O2-C3-C5     112.3
O4-C3-C5     122.9
C3-C5-N6     108.6
C3-C5-C7     109.2
N6-C5-C7     113.6
C5-C7-O8     123.1
C5-C7-O9     111.8
O8-C7-O9     125.2
C7-O9-C10    117.6
O9-C10-C11   114.0
C10-C11-O12  114.3